Calculated positions (Å) and forces (eV/Å, ±0.009), one bond to hydrogen stretched or pressed. Atoms in the order of the SMILES, hydrogens last

molecule,bond,relaxed length (Å),length (Å),"force on H, away from its neighbour (eV/Å)",energy above the relaxed shape (eV)
Cc1ccc(CN(C=O)COC(F)(F)F)cc1,C4–H22,1.084,1.300,-4.142,0.549

## Cc1ccc(CN(C=O)COC(F)(F)F)cc1

C1: at (1.879, 3.711, -1.588); force (0.024, 0.002, 0.012)
C2: at (1.541, 2.374, -0.994); force (-0.023, -0.077, -0.040)
C3: at (1.590, 2.182, 0.390); force (0.039, 0.085, 0.254)
C4: at (1.300, 0.950, 0.952); force (0.164, -0.468, 3.667)
C5: at (0.950, -0.133, 0.141); force (0.002, -0.065, 0.240)
C6: at (0.624, -1.464, 0.762); force (0.024, -0.035, -0.004)
N7: at (-0.620, -1.417, 1.523); force (-0.038, 0.000, -0.002)
C8: at (-0.610, -1.511, 2.886); force (-0.039, 0.005, -0.042)
O9: at (0.387, -1.582, 3.565); force (0.039, -0.009, 0.038)
C10: at (-1.836, -1.309, 0.815); force (0.018, 0.005, 0.028)
O11: at (-2.137, -2.594, 0.214); force (0.017, 0.002, 0.025)
C12: at (-2.805, -2.535, -0.942); force (-0.024, -0.006, -0.011)
F13: at (-3.953, -1.854, -0.834); force (-0.008, 0.000, 0.005)
F14: at (-3.079, -3.763, -1.334); force (0.000, 0.013, -0.004)
F15: at (-2.100, -1.932, -1.910); force (0.017, -0.004, -0.011)
C16: at (0.891, 0.052, -1.235); force (0.033, 0.103, 0.012)
C17: at (1.186, 1.295, -1.796); force (-0.003, -0.026, 0.003)
H18: at (1.249, 4.495, -1.171); force (-0.010, 0.009, 0.002)
H19: at (1.748, 3.706, -2.668); force (-0.008, -0.005, 0.006)
H20: at (2.915, 3.976, -1.375); force (-0.006, 0.007, -0.004)
H21: at (1.866, 3.011, 1.031); force (-0.006, -0.024, -0.027)
H22: at (1.357, 0.787, 2.240); force (-0.191, 0.488, -4.109)
H23: at (1.397, -1.766, 1.466); force (-0.014, 0.016, -0.017)
H24: at (0.531, -2.232, -0.006); force (-0.001, 0.006, 0.008)
H25: at (-1.624, -1.502, 3.311); force (-0.003, 0.004, 0.000)
H26: at (-2.645, -1.051, 1.495); force (0.010, -0.008, -0.010)
H27: at (-1.751, -0.564, 0.025); force (-0.004, 0.001, -0.008)
H28: at (0.618, -0.776, -1.875); force (-0.009, -0.021, -0.004)
H29: at (1.140, 1.420, -2.869); force (-0.001, 0.004, -0.007)